Computed tautomers (isolated molecules, 298.15 K, machine-learned potential, ±0.6 kcal/mol):

tautomer A	tautomer B	ΔH (A to B) (kcal/mol)	ΔG (A to B) (kcal/mol)	B at equilibrium (%)
C=C(O)OC(CC1CC1)C(=O)NC=[N+]([O-])O	CC(=O)OC(CC1CC1)C(=O)NC[N+](=O)[O-]	-39.8	-39.6	>99
CC(=O)OC(CC1CC1)C(O)=NC=[N+]([O-])O	CC(=O)OC(CC1CC1)C(=O)NC[N+](=O)[O-]	-21.6	-21.1	>99
C=C(O)OC(CC1CC1)C(O)=NC[N+](=O)[O-]	CC(=O)OC(CC1CC1)C(=O)NC[N+](=O)[O-]	-41.6	-41.6	>99
CC(=O)OC(CC1CC1)=C(O)NC=[N+]([O-])O	CC(=O)OC(CC1CC1)C(=O)NC[N+](=O)[O-]	-36.2	-35.3	>99
C=C(O)OC(CC=O)C(O)=NCF	CC(=O)OC(CC=O)C(=O)NCF	-41.2	-42.1	>99
CC(=O)OC(C=CO)=C(O)NCF	CC(=O)OC(CC=O)C(=O)NCF	-26.5	-26.6	>99
CC(=O)OC(CC=O)C(O)=NCF	CC(=O)OC(CC=O)C(=O)NCF	-14.2	-13.8	>99
C=C(O)OC(C=CO)=C(O)NCF	CC(=O)OC(CC=O)C(=O)NCF	-55.7	-56.9	>99
CC(=O)OC(CCN)=C(O)NCCO	CC(=O)OC(CCN)C(=O)NCCO	-25.9	-26.2	>99
C=C(O)OC(CCN)=C(O)NCCO	CC(=O)OC(CCN)C(=O)NCCO	-50.1	-50.4	>99
C=C(O)OC(CCN)C(=O)NCCO	CC(=O)OC(CCN)C(=O)NCCO	-25.9	-26.3	>99
CC(=O)OC(CCN)C(O)=NCCO	CC(=O)OC(CCN)C(=O)NCCO	-12.7	-12.9	>99
C=C(O)OC(CCO)=C(O)NCC#N	CC(=O)OC(CCO)C(=O)NCC#N	-50.5	-51.0	>99
CC(=O)OC(CCO)C(O)=NCC#N	CC(=O)OC(CCO)C(=O)NCC#N	-12.3	-12.7	>99
C=C(O)OC(CCO)C(O)=NCC#N	CC(=O)OC(CCO)C(=O)NCC#N	-39.0	-40.0	>99
C=C(O)OC(CCO)C(=O)NCC#N	CC(=O)OC(CCO)C(=O)NCC#N	-25.7	-26.5	>99
CC(=O)OC(CN)C(O)=NCC(F)(F)F	CC(=O)OC(CN)C(=O)NCC(F)(F)F	-10.9	-12.0	>99
C=C(O)OC(CN)C(O)=NCC(F)(F)F	CC(=O)OC(CN)C(=O)NCC(F)(F)F	-34.6	-36.6	>99
CC(=O)OC(CN)=C(O)NCC(F)(F)F	CC(=O)OC(CN)C(=O)NCC(F)(F)F	-25.9	-26.9	>99
C=C(O)OC(CN)C(=O)NCC(F)(F)F	CC(=O)OC(CN)C(=O)NCC(F)(F)F	-24.4	-26.2	>99
C=C(O)OCC(=C(O)NCC(C)(C)C)C(C)(C)C	CC(=O)OCC(C(=O)NCC(C)(C)C)C(C)(C)C	-57.5	-58.1	>99
C=C(O)OCC(C(=O)NCC(C)(C)C)C(C)(C)C	CC(=O)OCC(C(=O)NCC(C)(C)C)C(C)(C)C	-24.3	-25.9	>99
CC(=O)OCC(C(O)=NCC(C)(C)C)C(C)(C)C	CC(=O)OCC(C(=O)NCC(C)(C)C)C(C)(C)C	-14.0	-14.9	>99
CC(=O)OCC(=C(O)NCC(C)(C)C)C(C)(C)C	CC(=O)OCC(C(=O)NCC(C)(C)C)C(C)(C)C	-29.8	-29.7	>99